Calculated electron affinities of radicals (gas phase, 298.15 K, ±2 kJ/mol)

| radical | anion | electron affinity (kJ/mol) |
| --- | --- | --- |
| Cc1ccc(C2=C[C]2C#N)cc1 | Cc1ccc(C2=C[C-]2C#N)cc1 | 113 |
| COCOC(=O)[C](O)C1CC1 | COCOC(=O)[C-](O)C1CC1 | 126 |
| CC1COCC[C]1C#N | CC1COCC[C-]1C#N | 145 |
| CC(C)(C)CC(=O)[CH]C1CC1 | CC(C)(C)CC(=O)[CH-]C1CC1 | 165 |
| CC(C)(C)[CH]C(=O)CC1CC1 | CC(C)(C)[CH-]C(=O)CC1CC1 | 187 |
| CC(=O)[CH]C(S)CCCc1ccccc1 | CC(=O)[CH-]C(S)CCCc1ccccc1 | 211 |
| [CH2]C(=O)CC(S)CCCc1ccccc1 | [CH2-]C(=O)CC(S)CCCc1ccccc1 | 228 |
| CC(C)(C)c1c[nH]c(C[O])n1 | CC(C)(C)c1c[nH]c(C[O-])n1 | 244 |
| CC(=O)CC([S])CCCc1ccccc1 | CC(=O)CC([S-])CCCc1ccccc1 | 248 |
| COCOC(=O)C([O])C1CC1 | COCOC(=O)C([O-])C1CC1 | 262 |
| CC(C)(C)C1=C[N]C(CO)=N1 | CC(C)(C)c1c[n-]c(CO)n1 | 266 |
| CC([N]C(=O)c1ccccc1)N(C)C | CC([N-]C(=O)c1ccccc1)N(C)C | 292 |